A distorted molecule: calculated positions (Å) and forces (kcal/mol/Å, ±0.2); atoms in the order of the SMILES, hydrogens last

N[C@H](CC(=O)O)N=O

Energy above the relaxed shape: 30.3 kcal/mol

atom x y z Fx Fy Fz
N1 -0.561 0.082 -1.539 -0.5 -1.6 -1.2
C2 0.529 -0.284 -0.698 3.9 3.7 0.2
C3 0.369 0.291 0.697 -10.5 -29.4 4.6
C4 -0.739 -0.580 1.438 87.3 471.9 8.9
O5 -0.906 -1.622 1.398 -69.6 -405.3 -12.4
O6 -1.442 0.394 2.213 2.4 -40.9 -8.7
N7 1.916 0.140 -1.147 -0.8 -1.9 -0.9
O8 1.915 0.793 -2.156 0.3 1.1 -0.6
H9 -0.526 1.069 -1.760 -0.3 -0.2 0.6
H10 -0.532 -0.418 -2.416 0.2 0.5 -0.2
H11 0.602 -1.370 -0.623 0.8 -1.0 -0.9
H12 0.144 1.355 0.651 -6.7 -4.1 3.8
H13 1.296 0.166 1.259 -0.2 -0.6 0.0
H14 -2.086 -0.157 2.675 -6.3 7.8 6.8